Proton affinities of Oc1nccc(Cl)n1 (calculated, isolated molecules, 298.15 K, machine-learned potential, ±0.5 kcal/mol):

{"ion_formed": "Oc1nc(Cl)cc[nH+]1", "atom": "N", "proton_affinity_kcal_per_mol": 211.9}
{"ion_formed": "Oc1nccc(Cl)[nH+]1", "atom": "N", "proton_affinity_kcal_per_mol": 208.7}
{"ion_formed": "[OH2+]c1nccc(Cl)n1", "atom": "O", "proton_affinity_kcal_per_mol": 171.0}